## Electron affinities of radicals (computed, gas phase, 298.15 K, from a machine-learned potential, ±2 kJ/mol)

radical	anion	electron affinity (kJ/mol)
COC(=O)c1cccc(N(C)C)c1C([O])=O	COC(=O)c1cccc(N(C)C)c1C(=O)[O-]	339.2
[O]CCCCl	[O-]CCCCl	208.7